Bonds broken and formed, calculated (isolated molecules, 298.15 K, bond dissociation enthalpies in kJ/mol, ±2 kJ/mol):

C#CCCCC[N+](=O)[O-] + water, O → O=[N+]([O-])CCCO + propyne, C#CC
Broken: C-C in C#CCCCC[N+](=O)[O-] 332.9, O-H in water, O 496.4
Formed: C-O in O=[N+]([O-])CCCO 398.1, C-H in propyne, C#CC 382.9
ΔH = 829.3 - 781.0 = 48.3 kJ/mol